**Computed enthalpies of homolysis (gas phase, 298.15 K, ±0.5 kcal/mol)**

C#CC1(CNc2nn[nH]n2)SC(C(=O)OC)CC1NO

bond	radicals formed	enthalpy of homolysis (kcal/mol)
C-H	[C]#CC1(CNc2nn[nH]n2)SC(C(=O)OC)CC1NO + hydrogen atom ([H])	132.6
C-C	[C]#C + COC(=O)C1CC(NO)[C](CNc2nn[nH]n2)S1	117.1
C-N	C#CC1(C[NH])SC(C(=O)OC)CC1NO + [c]1nn[nH]n1	114.5
C-H	C#CC1(CNc2nn[nH]n2)SC(C(=O)OC)[CH]C1NO + hydrogen atom ([H])	102.4
C-O	C#CC1(CNc2nn[nH]n2)SC([C]=O)CC1NO + methoxy radical (C[O])	101.8
C-H	C#CC1(CNc2nn[nH]n2)SC(C(=O)O[CH2])CC1NO + hydrogen atom ([H])	99.9
N-H	C#CC1(C[N]c2nn[nH]n2)SC(C(=O)OC)CC1NO + hydrogen atom ([H])	96.1
C-H	C#CC1(CNc2nn[nH]n2)SC(C(=O)OC)C[C]1NO + hydrogen atom ([H])	93.8
N-H	C#CC1(CNC2=N[N]N=N2)SC(C(=O)OC)CC1NO + hydrogen atom ([H])	92.9
C-H	C#CC1([CH]Nc2nn[nH]n2)SC(C(=O)OC)CC1NO + hydrogen atom ([H])	92.5
C-C	C#CC1(CNc2nn[nH]n2)S[CH]CC1NO + CO[C]=O	87.8
C-O	C#CC1(CNc2nn[nH]n2)SC(C([O])=O)CC1NO + methyl radical ([CH3])	86.8
N-H	C#CC1(CNc2nn[nH]n2)SC(C(=O)OC)CC1[N]O + hydrogen atom ([H])	86.6
C-H	C#CC1(CNc2nn[nH]n2)S[C](C(=O)OC)CC1NO + hydrogen atom ([H])	85.9
C-N	C#CC1([CH2])SC(C(=O)OC)CC1NO + [NH]c1nn[nH]n1	81.5
O-H	C#CC1(CNc2nn[nH]n2)SC(C(=O)OC)CC1N[O] + hydrogen atom ([H])	75.5
C-N	C#CC1(CNc2nn[nH]n2)[CH]CC(C(=O)OC)S1 + [NH]O	75.0
N-O	C#CC1(CNc2nn[nH]n2)SC(C(=O)OC)CC1[NH] + hydroxyl radical ([OH])	67.6
C-C	C#C[C]1SC(C(=O)OC)CC1NO + [CH2]Nc1nn[nH]n1	65.6

O=C(C=CCF)OCCO

bond	radicals formed	enthalpy of homolysis (kcal/mol)
C-H	O=C([C]=CCF)OCCO + hydrogen atom ([H])	113.7
C-H	O=C(C=[C]CF)OCCO + hydrogen atom ([H])	111.6
O-H	[O]CCOC(=O)C=CCF + hydrogen atom ([H])	106.9
C-C	O=[C]OCCO + [CH]=CCF	106.8
C-C	[CH]=CC(=O)OCCO + [CH2]F	104.4
C-O	O=[C]C=CCF + [O]CCO	100.1
C-H	O=C(C=CCF)O[CH]CO + hydrogen atom ([H])	99.7
C-O	[CH2]COC(=O)C=CCF + hydroxyl radical ([OH])	95.7
C-F	[CH2]C=CC(=O)OCCO + fluorine atom ([F])	95.1
C-H	O=C(C=CCF)OC[CH]O + hydrogen atom ([H])	91.3
C-O	[O]C(=O)C=CCF + [CH2]CO	91.0
C-C	[CH2]OC(=O)C=CCF + [CH2]O	87.0
C-H	O=C(C=C[CH]F)OCCO + hydrogen atom ([H])	82.1

C1CC2SCCC2CS1

bond	radicals formed	enthalpy of homolysis (kcal/mol)
C-H	[CH]1CSCC2CCSC12 + hydrogen atom ([H])	99.0
C-H	[CH]1CSC2CCSCC12 + hydrogen atom ([H])	98.9
C-H	C1CC2SCC[C]2CS1 + hydrogen atom ([H])	96.1
C-H	[CH]1CC2SCCC2CS1 + hydrogen atom ([H])	93.0
C-H	[CH]1SCCC2SCCC12 + hydrogen atom ([H])	93.0
C-H	[CH]1CC2CSCCC2S1 + hydrogen atom ([H])	91.3
C-H	C1C[C]2SCCC2CS1 + hydrogen atom ([H])	89.7

O=C(O)C(NOC(F)(F)F)B(O)O

bond	radicals formed	enthalpy of homolysis (kcal/mol)
B-O	O=C(O)C([B]O)NOC(F)(F)F + hydroxyl radical ([OH])	152.1
C-F	O=C(O)C(NO[C](F)F)B(O)O + fluorine atom ([F])	128.8
O-H	[O]B(O)C(NOC(F)(F)F)C(=O)O + hydrogen atom ([H])	118.5
O-H	[O]C(=O)C(NOC(F)(F)F)B(O)O + hydrogen atom ([H])	111.8
C-O	O=[C]C(NOC(F)(F)F)B(O)O + hydroxyl radical ([OH])	110.6
C-B	O=C(O)[CH]NOC(F)(F)F + O[B]O	92.5
N-H	O=C(O)C([N]OC(F)(F)F)B(O)O + hydrogen atom ([H])	87.4
C-H	O=C(O)[C](NOC(F)(F)F)B(O)O + hydrogen atom ([H])	81.6
C-C	O=[C]O + OB(O)[CH]NOC(F)(F)F	80.3
C-O	[O]NC(B(O)O)C(=O)O + F[C](F)F	72.2
C-N	O=C(O)[CH]B(O)O + [NH]OC(F)(F)F	67.4
N-O	[NH]C(B(O)O)C(=O)O + [O]C(F)(F)F	61.5

O=CCC(CCl)[N+](=O)[O-]

bond	radicals formed	enthalpy of homolysis (kcal/mol)
C-H	O=CCC([CH]Cl)[N+](=O)[O-] + hydrogen atom ([H])	98.6
C-H	O=CC[C](CCl)[N+](=O)[O-] + hydrogen atom ([H])	95.6
C-H	O=C[CH]C(CCl)[N+](=O)[O-] + hydrogen atom ([H])	94.1
C-H	O=[C]CC(CCl)[N+](=O)[O-] + hydrogen atom ([H])	90.9
C-C	O=CC[CH][N+](=O)[O-] + [CH2]Cl	85.1
C-C	formyl radical ([CH]=O) + [CH2]C(CCl)[N+](=O)[O-]	84.2
C-Cl	[CH2]C(CC=O)[N+](=O)[O-] + chlorine atom ([Cl])	83.7
C-C	[CH2]C=O + O=[N+]([O-])[CH]CCl	81.6
C-N	O=CC[CH]CCl + O=[N+][O-]	58.6

BrC12CCCCCC1CCCC2

bond	radicals formed	enthalpy of homolysis (kcal/mol)
C-H	BrC12C[CH]CCC1CCCCC2 + hydrogen atom ([H])	99.3
C-H	BrC12CCC[CH]C1CCCCC2 + hydrogen atom ([H])	99.2
C-H	BrC12CC[CH]CC1CCCCC2 + hydrogen atom ([H])	98.8
C-H	BrC12[CH]CCCC1CCCCC2 + hydrogen atom ([H])	96.1
C-H	BrC12CC[CH]CCC1CCCC2 + hydrogen atom ([H])	95.5
C-H	BrC12CCCC[CH]C1CCCC2 + hydrogen atom ([H])	95.5
C-H	BrC12CCC[CH]CC1CCCC2 + hydrogen atom ([H])	95.4
C-H	BrC12C[CH]CCCC1CCCC2 + hydrogen atom ([H])	95.4
C-H	BrC12[CH]CCCCC1CCCC2 + hydrogen atom ([H])	94.1
C-H	BrC12CCCCC[C]1CCCC2 + hydrogen atom ([H])	93.7
C-Br	bromine atom ([Br]) + C1CC[C]2CCCCC2CC1	68.9